Geometry of C[Si](C)(C)c1ncnc2ccccc12, C11H14N2Si, computed (isolated molecules, Å, at the energy minimum)

Rotational constants (GHz): 1.030, 0.481, 0.366

28
C[Si](C)(C)c1ncnc2ccccc12 C11H14N2Si
C -0.7851 0.0881 -2.6085
C -1.6970 0.0634 2.4706
N -1.5676 0.7068 1.2799
H -1.7332 -0.4388 -2.4932
H 1.4772 -0.8439 -0.9379
C 1.2902 -1.2875 0.0295
H -1.7037 3.2256 -0.2988
H 2.8624 -2.7109 -0.1566
H 0.6180 -2.8812 3.5070
C 2.0650 -2.3311 0.4662
C -0.6081 0.2969 0.4602
C 1.8277 -2.9170 1.7304
H 1.3626 2.7096 -0.4472
C -1.8407 2.5499 -1.1422
H 0.0020 -0.6592 -2.7053
H 2.4472 -3.7394 2.0591
H 1.9884 1.3605 -1.3914
C 1.1714 2.0774 -1.3153
H -2.4901 0.4288 3.1103
C 0.0125 -1.3761 2.1033
C 0.2431 -0.7852 0.8407
H -1.8311 3.1361 -2.0628
C 0.8222 -2.4516 2.5369
N -0.9809 -0.9325 2.9247
H -0.8288 0.6492 -3.5437
H 1.2026 2.7131 -2.2022
Si -0.5046 1.2605 -1.1794
H -2.8216 2.0887 -1.0343